## Tautomeric equilibria, computed (isolated molecules, 298.15 K, ±0.5 kcal/mol)

tautomer A: tautomer B, ΔH (A to B) (kcal/mol), ΔG (A to B) (kcal/mol), B at equilibrium (%)
NCCC(=O)NCS: NCC=C(O)NCS, 21.0, 21.2, <1
NCCC(=O)NCS: NCCC(O)=NCS, 14.8, 14.7, <1
NCCC(=O)NC[N+](=O)[O-]: NCC=C(O)NC=[N+]([O-])O, 31.7, 31.4, <1
NCCC(=O)NC[N+](=O)[O-]: NCCC(O)=NC=[N+]([O-])O, 22.2, 22.4, <1
NCCC(=O)NC[N+](=O)[O-]: NCCC(O)=NC[N+](=O)[O-], 12.7, 13.3, <1
NCCC(=O)NC[N+](=O)[O-]: NCC=C(O)NC[N+](=O)[O-], 20.7, 20.9, <1
NCCNC(=O)CBr: NCCNC(O)=CBr, 22.6, 23.8, <1
NCCNC(=O)CBr: NCCN=C(O)CBr, 12.7, 13.7, <1
NCCNC(=O)CC(=O)O: NCCN=C(O)C=C(O)O, 22.7, 24.1, <1
NCCNC(=O)CC(=O)O: NCCN=C(O)CC(=O)O, 12.5, 13.3, <1
NCCNC(=O)CC(=O)O: NCCNC(=O)C=C(O)O, 10.5, 10.9, <1
NCCNC(=O)CC(=O)O: NCCNC(O)=CC(=O)O, 7.4, 8.0, <1
NCCNC(=O)CC1CO1: NCCN=C(O)CC1CO1, 14.1, 13.6, <1
NCCNC(=O)CC1CO1: NCCNC(O)=CC1CO1, 22.3, 22.1, <1
NCCNC(=O)CC=O: NCCNC(O)=CC=O, 2.3, 3.9, <1
NCCNC(=O)CC=O: NCCNC(=O)C=CO, 0.0, 1.3, 10
NCCNC(=O)CC=O: NCCN=C(O)C=CO, 12.1, 14.1, <1
NCCNC(=O)CC=O: NCCN=C(O)CC=O, 15.1, 15.2, <1
NCCNC(=O)CCN: NCC=C(O)NCCN, 21.1, 21.6, <1
NCCNC(=O)CCN: NCCN=C(O)CCN, 12.5, 13.0, <1
NCCNC(=O)CCc1ccccc1: NCCNC(O)=CCc1ccccc1, 27.8, 27.8, <1
NCCNC(=O)CCc1ccccc1: NCCN=C(O)CCc1ccccc1, 13.8, 14.4, <1